## Proton affinities (computed, gas phase, 298.15 K, machine-learned potential, ±0.03 eV)

### CC1CCC(B(O)O)C(N(C)C)C1

ion formed	atom	proton affinity (eV)
CC1CCC(B(O)O)C([NH+](C)C)C1	N	10.174

### CC1CCC(C(=O)O)(C(=O)Oc2cc(B(O)O)co2)C1

ion formed	atom	proton affinity (eV)
CC1CCC(C(=O)O)(C(=[OH+])Oc2cc(B(O)O)co2)C1	O	8.466
CC1CCC(C(=O)Oc2cc(B(O)O)co2)(C(O)=[OH+])C1	O	8.362
CC1CCC(C(=O)O)(C(=O)Oc2cc(B(O)[OH2+])co2)C1	O	8.052